Enthalpies of isomers, calculated (isolated molecules, 298.15 K)

C7H13NO2 (±0.009 eV)

| isomer | ΔH relative to the lowest isomer listed (eV) |
| --- | --- |
| O[C@@H]1CC[C@H]2OCNC[C@H]12 | 0.000 |
| O[C@@H]1CC[C@@H]2OCNC[C@@H]12 | 0.149 |
| O[C@@H]1CC[C@H]2OCNC[C@@H]12 | 0.035 |
| O[C@@H]1CC[C@@H]2OCNC[C@H]12 | 0.047 |

C3H4FNO (±0.007 eV)

| isomer | ΔH relative to the lowest isomer listed (eV) |
| --- | --- |
| CC(=O)/N=C/F | 0.000 |
| CC(=O)/N=C\F | 0.017 |

C8H17NO (±0.009 eV)

| isomer | ΔH relative to the lowest isomer listed (eV) |
| --- | --- |
| CC(C)/C=C\[C@@H](O)N(C)C | 0.061 |
| CC(C)/C=C/[C@@H](O)N(C)C | 0.000 |

C11H14S (±0.02 eV)

| isomer | ΔH relative to the lowest isomer listed (eV) |
| --- | --- |
| C=CCSCCc1ccccc1 | 0.672 |
| CS[C@@H]1C[C@H]1Cc1ccccc1 | 0.904 |
| CSc1ccc(C2CCC2)cc1 | 0.867 |
| C=CCc1cccc(CSC)c1 | 0.658 |
| C=C(C)CSCc1ccccc1 | 0.519 |
| c1ccc2c(c1)CCCSCC2 | 0.000 |
| C=CCC[C@@H](C=C)c1cccs1 | 1.460 |
| CC/C=C/c1cccc(SC)c1 | 0.512 |